# Bond dissociation enthalpy by substituent (calculated, gas phase, 298.15 K, ±0.5 kcal/mol)

substituent: molecule; product; bond dissociation enthalpy (kcal/mol)
- silyl: [SiH3]c1ccc(C2CCC2)cc1; [SiH3]c1c[c]c(C2CCC2)cc1 + [H]; 111.8
- H: cyclobutylbenzene, c1ccc(C2CCC2)cc1; [c]1ccccc1C1CCC1 + [H]; 112.0
- propynyl: CC#Cc1ccc(C2CCC2)cc1; CC#Cc1c[c]c(C2CCC2)cc1 + [H]; 112.0
- difluoromethyl: FC(F)c1ccc(C2CCC2)cc1; FC(F)c1c[c]c(C2CCC2)cc1 + [H]; 112.3
- methyl: (4-methylphenyl)cyclobutane, Cc1ccc(C2CCC2)cc1; Cc1c[c]c(C2CCC2)cc1 + [H]; 112.4
- carboxy: O=C(O)c1ccc(C2CCC2)cc1; O=C(O)c1c[c]c(C2CCC2)cc1 + [H]; 112.4
- 4-pyridyl: c1cc(-c2ccc(C3CCC3)cc2)ccn1; [c]1cc(-c2ccncc2)ccc1C1CCC1 + [H]; 112.7
- trifluoromethyl: (4-(trifluoromethyl)phenyl)cyclobutane, FC(F)(F)c1ccc(C2CCC2)cc1; FC(F)(F)c1c[c]c(C2CCC2)cc1 + [H]; 113.2